Proton affinities of CC#CC1CCC(S)CC1 (calculated, gas phase, 298.15 K, ±0.5 kcal/mol):

ion formed: atom, proton affinity (kcal/mol)
CC#CC1CCC([SH2+])CC1: S, 194.7